## Effects of one substituent (computed, isolated molecules, 298.15 K, machine-learned potential, ±2 kJ/mol)

### Bond dissociation enthalpy

substituent: molecule; product; bond dissociation enthalpy (kJ/mol)
- tert-butyl: CC(C)(C)c1cccc(CCS)c1; CC(C)(C)c1cccc([CH]CS)c1 + [H]; 368.8
- nitro: O=[N+]([O-])c1cccc(CCS)c1; O=[N+]([O-])c1cccc([CH]CS)c1 + [H]; 369.9
- ethyl: CCc1cccc(CCS)c1; CCc1cccc([CH]CS)c1 + [H]; 367.7
- methylthio: CSc1cccc(CCS)c1; CSc1cccc([CH]CS)c1 + [H]; 366.2
- acetyl: CC(=O)c1cccc(CCS)c1; CC(=O)c1cccc([CH]CS)c1 + [H]; 370.0
- acetoxy: CC(=O)Oc1cccc(CCS)c1; CC(=O)Oc1cccc([CH]CS)c1 + [H]; 371.4
- hydroxymethyl: OCc1cccc(CCS)c1; OCc1cccc([CH]CS)c1 + [H]; 367.6
- bromo: SCCc1cccc(Br)c1; SC[CH]c1cccc(Br)c1 + [H]; 368.2
- benzyl: SCCc1cccc(Cc2ccccc2)c1; SC[CH]c1cccc(Cc2ccccc2)c1 + [H]; 368.8
- isopropyl: CC(C)c1cccc(CCS)c1; CC(C)c1cccc([CH]CS)c1 + [H]; 368.6
- ethynyl: C#Cc1cccc(CCS)c1; C#Cc1cccc([CH]CS)c1 + [H]; 368.5
- aminomethyl: NCc1cccc(CCS)c1; NCc1cccc([CH]CS)c1 + [H]; 367.5
- methylsulfonyl: CS(=O)(=O)c1cccc(CCS)c1; CS(=O)(=O)c1cccc([CH]CS)c1 + [H]; 369.0
- fluoro: Fc1cccc(CCS)c1; Fc1cccc([CH]CS)c1 + [H]; 367.7
- phenyl: SCCc1cccc(-c2ccccc2)c1; SC[CH]c1cccc(-c2ccccc2)c1 + [H]; 368.4
- carbamoyl: NC(=O)c1cccc(CCS)c1; NC(=O)c1cccc([CH]CS)c1 + [H]; 369.7
- H: SCCc1ccccc1; SC[CH]c1ccccc1 + [H]; 367.8
- vinyl: C=Cc1cccc(CCS)c1; C=Cc1cccc([CH]CS)c1 + [H]; 368.6
- hydroxy: Oc1cccc(CCS)c1; Oc1cccc([CH]CS)c1 + [H]; 368.2
- amino: Nc1cccc(CCS)c1; Nc1cccc([CH]CS)c1 + [H]; 368.0
- methyl: Cc1cccc(CCS)c1; Cc1cccc([CH]CS)c1 + [H]; 367.2
- dimethylamino: CN(C)c1cccc(CCS)c1; CN(C)c1cccc([CH]CS)c1 + [H]; 368.5
- chloro: SCCc1cccc(Cl)c1; SC[CH]c1cccc(Cl)c1 + [H]; 372.7
- formyl: O=Cc1cccc(CCS)c1; O=Cc1cccc([CH]CS)c1 + [H]; 368.9
- mercapto: SCCc1cccc(S)c1; SC[CH]c1cccc(S)c1 + [H]; 369.0
- trifluoromethyl: FC(F)(F)c1cccc(CCS)c1; FC(F)(F)c1cccc([CH]CS)c1 + [H]; 368.7
- methoxycarbonyl: COC(=O)c1cccc(CCS)c1; COC(=O)c1cccc([CH]CS)c1 + [H]; 373.8
- cyano: N#Cc1cccc(CCS)c1; N#Cc1cccc([CH]CS)c1 + [H]; 369.4
- acetamido: CC(=O)Nc1cccc(CCS)c1; CC(=O)Nc1cccc([CH]CS)c1 + [H]; 367.6
- methoxy: COc1cccc(CCS)c1; COc1cccc([CH]CS)c1 + [H]; 366.9
- carboxy: O=C(O)c1cccc(CCS)c1; O=C(O)c1cccc([CH]CS)c1 + [H]; 369.1
- cyclopropyl: SCCc1cccc(C2CC2)c1; SC[CH]c1cccc(C2CC2)c1 + [H]; 371.8

- ethyl: CCCOC; [CH2]OCCC + [H]; 401.8
- 4-methylphenyl: COCc1ccc(C)cc1; [CH2]OCc1ccc(C)cc1 + [H]; 403.5
- methoxycarbonyl: COCC(=O)OC; [CH2]OCC(=O)OC + [H]; 407.0
- 4-fluorophenyl: COCc1ccc(F)cc1; [CH2]OCc1ccc(F)cc1 + [H]; 404.2
- dimethylphosphino: COCP(C)C; [CH2]OCP(C)C + [H]; 402.9
- cyanomethyl: COCCC#N; [CH2]OCCC#N + [H]; 406.1
- 4-methoxyphenyl: COCc1ccc(OC)cc1; [CH2]OCc1ccc(OC)cc1 + [H]; 403.3
- 4-nitrophenyl: COCc1ccc([N+](=O)[O-])cc1; [CH2]OCc1ccc([N+](=O)[O-])cc1 + [H]; 405.8
- methylsulfonyl: COCS(C)(=O)=O; [CH2]OCS(C)(=O)=O + [H]; 410.5
- isopropenyl: C=C(C)COC; [CH2]OCC(=C)C + [H]; 402.0
- allyl: C=CCCOC; [CH2]OCCC=C + [H]; 402.6
- dimethylamino: COCN(C)C; [CH2]OCN(C)C + [H]; 400.7
- H: dimethyl ether, COC; [CH2]OC + [H]; 402.0
- methylsulfinyl: COCS(C)=O; [CH2]OCS(C)=O + [H]; 407.3
- phenyl: methoxymethylbenzene, COCc1ccccc1; [CH2]OCc1ccccc1 + [H]; 403.9
- 2-oxopropyl: COCCC(C)=O; [CH2]OCCC(C)=O + [H]; 403.3
- chloro: COCCl; [CH2]OCCl + [H]; 411.1
- carboxymethyl: COCCC(=O)O; [CH2]OCCC(=O)O + [H]; 404.0
- formyl: COCC=O; [CH2]OCC=O + [H]; 404.4
- bromo: COCBr; [CH2]OCBr + [H]; 411.6
- trifluoromethyl: COCC(F)(F)F; [CH2]OCC(F)(F)F + [H]; 407.5
- 4-aminophenyl: COCc1ccc(N)cc1; [CH2]OCc1ccc(N)cc1 + [H]; 402.7
- trimethylsilyl: COC[Si](C)(C)C; [CH2]OC[Si](C)(C)C + [H]; 401.9
- carbamoyl: COCC(N)=O; [CH2]OCC(N)=O + [H]; 406.1
- hydroxymethyl: COCCO; [CH2]OCCO + [H]; 404.1
- methoxymethyl: COCCOC; [CH2]OCCOC + [H]; 402.8
- oxiranyl: methoxymethyloxirane, COCC1CO1; [CH2]OCC1CO1 + [H]; 403.5
- fluoromethyl: COCCF; [CH2]OCCF + [H]; 403.5
- methylthio: COCSC; [CH2]OCSC + [H]; 405.5
- trifluoromethoxy: COCOC(F)(F)F; [CH2]OCOC(F)(F)F + [H]; 411.7
- silyl: COC[SiH3]; [CH2]OC[SiH3] + [H]; 403.6
- difluoromethyl: COCC(F)F; [CH2]OCC(F)F + [H]; 405.9
- 4-pyridyl: COCc1ccncc1; [CH2]OCc1ccncc1 + [H]; 404.8
- vinyl: C=CCOC; [CH2]OCC=C + [H]; 402.9
- propargyl: C#CCCOC; C#CCCO[CH2] + [H]; 403.8
- acetoxy: COCOC(C)=O; [CH2]OCOC(C)=O + [H]; 405.9
- aminomethyl: COCCN; [CH2]OCCN + [H]; 403.1
- nitro: COC[N+](=O)[O-]; [CH2]OC[N+](=O)[O-] + [H]; 405.0
- tert-butyl: COCC(C)(C)C; [CH2]OCC(C)(C)C + [H]; 401.9
- chloromethyl: COCCCl; [CH2]OCCCl + [H]; 404.5

### Proton affinity

substituent: molecule; product; proton affinity (kJ/mol)
- methylthio: CSC1CCN(C(C)C)C1; CSC1CC[NH+](C(C)C)C1; 990.5
- cyclopropyl: CC(C)N1CCC(C2CC2)C1; CC(C)[NH+]1CCC(C2CC2)C1; 991.2
- benzyl: CC(C)N1CCC(Cc2ccccc2)C1; CC(C)[NH+]1CCC(Cc2ccccc2)C1; 1006.6
- tert-butyl: CC(C)N1CCC(C(C)(C)C)C1; CC(C)[NH+]1CCC(C(C)(C)C)C1; 992.0
- fluoro: CC(C)N1CCC(F)C1; CC(C)[NH+]1CCC(F)C1; 967.8
- methoxy: COC1CCN(C(C)C)C1; COC1CC[NH+](C(C)C)C1; 995.7
- hydroxy: CC(C)N1CCC(O)C1; CC(C)[NH+]1CCC(O)C1; 985.1
- dimethylamino: CC(C)N1CCC(N(C)C)C1; CC(C)[NH+]1CCC(N(C)C)C1; 987.7
- cyano: CC(C)N1CCC(C#N)C1; CC(C)[NH+]1CCC(C#N)C1; 944.4
- ethyl: CCC1CCN(C(C)C)C1; CCC1CC[NH+](C(C)C)C1; 988.0
- aminomethyl: CC(C)N1CCC(CN)C1; CC(C)[NH+]1CCC(CN)C1; 1022.9
- bromo: CC(C)N1CCC(Br)C1; CC(C)[NH+]1CCC(Br)C1; 972.6
- amino: CC(C)N1CCC(N)C1; CC(C)[NH+]1CCC(N)C1; 1003.8
- ethynyl: C#CC1CCN(C(C)C)C1; C#CC1CC[NH+](C(C)C)C1; 980.2
- hydroxymethyl: CC(C)N1CCC(CO)C1; CC(C)[NH+]1CCC(CO)C1; 1005.8
- trifluoromethyl: CC(C)N1CCC(C(F)(F)F)C1; CC(C)[NH+]1CCC(C(F)(F)F)C1; 952.9
- formyl: CC(C)N1CCC(C=O)C1; CC(C)[NH+]1CCC(C=O)C1; 985.6
- methyl: CC1CCN(C(C)C)C1; CC1CC[NH+](C(C)C)C1; 986.5
- acetoxy: CC(=O)OC1CCN(C(C)C)C1; CC(=O)OC1CC[NH+](C(C)C)C1; 995.9
- H: CC(C)N1CCCC1; CC(C)[NH+]1CCCC1; 981.1
- mercapto: CC(C)N1CCC(S)C1; CC(C)[NH+]1CCC(S)C1; 979.9
- nitro: CC(C)N1CCC([N+](=O)[O-])C1; CC(C)[NH+]1CCC([N+](=O)[O-])C1; 956.0
- carboxy: CC(C)N1CCC(C(=O)O)C1; CC(C)[NH+]1CCC(C(=O)O)C1; 986.7
- acetyl: CC(=O)C1CCN(C(C)C)C1; CC(=O)C1CC[NH+](C(C)C)C1; 1002.4
- carbamoyl: CC(C)N1CCC(C(N)=O)C1; CC(C)[NH+]1CCC(C(N)=O)C1; 1006.1
- isopropyl: CC(C)C1CCN(C(C)C)C1; CC(C)C1CC[NH+](C(C)C)C1; 989.0
- acetamido: CC(=O)NC1CCN(C(C)C)C1; CC(=O)NC1CC[NH+](C(C)C)C1; 1024.3
- phenyl: CC(C)N1CCC(c2ccccc2)C1; CC(C)[NH+]1CCC(c2ccccc2)C1; 987.1
- chloro: CC(C)N1CCC(Cl)C1; CC(C)[NH+]1CCC(Cl)C1; 971.0
- methoxycarbonyl: COC(=O)C1CCN(C(C)C)C1; COC(=O)C1CC[NH+](C(C)C)C1; 1002.4
- vinyl: C=CC1CCN(C(C)C)C1; C=CC1CC[NH+](C(C)C)C1; 984.4
- methylsulfonyl: CC(C)N1CCC(S(C)(=O)=O)C1; CC(C)[NH+]1CCC(S(C)(=O)=O)C1; 980.6